Reaction thermochemistry (computed, gas phase, 298.15 K, ±0.5 to 1.2 kcal/mol)

reaction: type, reaction enthalpy (kcal/mol), ΔG (kcal/mol), log10 K
N#CCC=CC(=O)O -> C=CCC#N + O=C=O (carbon dioxide): loss of carbon dioxide, -5.1, -15.5, 11.4
N#CCC=CC(=O)O + Br (hydrogen bromide) -> N#CCCC(Br)C(=O)O: addition of hydrogen bromide to the C=C bond, -13.3, -2.4, 1.8
OB(O)n1nnc(N=C(C=Cc2ccccc2)c2ncc[nH]2)n1 + ClCl (chlorine) -> OB(O)n1nnc(N=C(C=Cc2ccccc2)c2ncc(Cl)[nH]2)n1 + Cl (hydrogen chloride): chlorination of the aromatic ring, -23.1, -22.1, 16.2
OB(O)n1nnc(N=C(C=Cc2ccccc2)c2ncc[nH]2)n1 + BrBr (bromine) -> OB(O)n1nnc(N=C(c2ncc[nH]2)C(Br)C(Br)c2ccccc2)n1: addition of bromine to the C=C bond, -16.2, -3.3, 2.4
CC(C)c1cnccc1Cc1ccccc1 + O[N+](=O)[O-] (nitric acid) -> CC(C)c1cncc([N+](=O)[O-])c1Cc1ccccc1 + O (water): nitration of the aromatic ring with nitric acid, -25.7, -24.1, 17.7
CC(C)c1cnccc1Cc1ccccc1 + ClCl (chlorine) -> CC(C)c1cnccc1C(Cl)c1ccccc1 + Cl (hydrogen chloride): chlorination of a saturated carbon, -27.2, -26.4, 19.4
C=CC1CCCC1[N+](=O)[O-] + Br (hydrogen bromide) -> CC(Br)C1CCCC1[N+](=O)[O-]: addition of hydrogen bromide to the C=C bond, -20.4, -9.0, 6.6
C=CC1CCCC1[N+](=O)[O-] + Cl (hydrogen chloride) -> O=[N+]([O-])C1CCCC1CCCl: addition of hydrogen chloride to the C=C bond, -15.3, -4.4, 3.2
CC(C)CNCC=O + CN (methylamine) -> CN=CCNCC(C)C + O (water): imine formation with methylamine, -4.0, -2.7, 1.9
CC(C)CNCC=O + CO (methanol) -> COC(O)CNCC(C)C: addition of methanol to the carbonyl group, -15.1, -1.9, 1.4
C=CCNC(=O)C(N)S + Br (hydrogen bromide) -> CC(Br)CNC(=O)C(N)S: addition of hydrogen bromide to the C=C bond, -21.2, -9.8, 7.2
C=CCNC(=O)C(N)S + C (methane) -> C=CC (propene) + CNC(=O)C(N)S: exchange of groups with methane, 3.4, 0.7, -0.5
CC(=O)Nc1ccnc(Cc2ccccc2)c1 + O[N+](=O)[O-] (nitric acid) -> CC(=O)Nc1ccnc(Cc2ccccc2[N+](=O)[O-])c1 + O (water): nitration of the aromatic ring with nitric acid, -29.1, -26.8, 19.7
CC(=O)Nc1ccnc(Cc2ccccc2)c1 + ClCl (chlorine) -> CC(=O)Nc1ccnc(Cc2ccc(Cl)cc2)c1 + Cl (hydrogen chloride): chlorination of the aromatic ring, -29.2, -28.4, 20.8